Conformers, calculated (isolated molecules, atoms numbered as in the SMILES, hydrogens last, from a machine-learned potential, ±0.4 kJ/mol)

CO[C@H](C)C[C@H]1CNCC[C@H]1P(C)C

conformer	shape	energy above the lowest (kJ/mol)
1	C1-O2-C3-C4 -163°; O2-C3-C5-C6 177°; C3-C5-C6-C7 56°; C10-C11-P12-C13 -175°; C5 on C6 axial; P12 on C11 equatorial	0.00
2	C1-O2-C3-C4 -80°; O2-C3-C5-C6 -64°; C3-C5-C6-C7 141°; C10-C11-P12-C13 -65°; C5 on C6 axial; P12 on C11 equatorial	3.95
3	C1-O2-C3-C4 -160°; O2-C3-C5-C6 177°; C3-C5-C6-C7 52°; C10-C11-P12-C13 57°; C5 on C6 axial; P12 on C11 equatorial	12.08
4	C1-O2-C3-C4 -72°; O2-C3-C5-C6 34°; C3-C5-C6-C7 56°; C10-C11-P12-C13 -70°; C5 on C6 axial; P12 on C11 equatorial	13.16
5	C1-O2-C3-C4 64°; O2-C3-C5-C6 -170°; C3-C5-C6-C7 65°; C10-C11-P12-C13 -45°; C5 on C6 equatorial; P12 on C11 axial	15.76

CO[C@H](C)C[C@H]1CNCC[C@@H]1P(C)C

conformer	shape	energy above the lowest (kJ/mol)
1	C1-O2-C3-C4 -74°; O2-C3-C5-C6 179°; C3-C5-C6-C7 54°; C10-C11-P12-C13 44°; C5 on C6 equatorial; P12 on C11 equatorial	0.00
2	C1-O2-C3-C4 -169°; O2-C3-C5-C6 174°; C3-C5-C6-C7 56°; C10-C11-P12-C13 -63°; C5 on C6 equatorial; P12 on C11 equatorial	1.55
3	C1-O2-C3-C4 -69°; O2-C3-C5-C6 -61°; C3-C5-C6-C7 165°; C10-C11-P12-C13 63°	5.96
4	C1-O2-C3-C4 53°; O2-C3-C5-C6 -54°; C3-C5-C6-C7 -44°; C10-C11-P12-C13 -45°; C5 on C6 equatorial; P12 on C11 equatorial	7.88
5	C1-O2-C3-C4 -160°; O2-C3-C5-C6 67°; C3-C5-C6-C7 -53°; C10-C11-P12-C13 -61°; C5 on C6 equatorial; P12 on C11 equatorial	12.33